**Geometry (computed, gas phase, Å, at the energy minimum)**

31
C12H14F3NS
N -1.823 -0.137 1.668
C 0.667 -0.281 -1.831
H 2.545 -2.962 -0.951
H -2.808 -1.970 1.672
C -1.256 2.294 1.701
C -2.062 1.213 1.617
H 0.332 4.365 0.550
H -0.735 0.715 -0.553
F 2.755 -0.367 -3.751
C -2.841 -1.021 1.138
S 0.488 2.365 1.881
H -3.121 1.431 1.534
C -0.503 -0.714 1.767
F 3.341 -2.348 -3.136
H 0.490 0.373 -2.673
H -3.822 -0.577 1.285
H -1.760 3.252 1.718
H -0.603 -1.679 2.272
C 1.595 -1.314 -1.939
C -0.020 -0.091 -0.640
C 1.130 -1.966 0.323
H -2.705 -1.224 0.071
C 2.298 -1.521 -3.245
F 1.478 -2.044 -4.171
H 1.949 3.639 0.528
H 0.111 -0.074 2.398
H 0.653 2.931 -0.460
C 0.207 -0.931 0.450
H 1.308 -2.628 1.161
C 1.828 -2.160 -0.863
C 0.883 3.430 0.479
SMILES: CS/C=C\N(C)Cc1ccc(C(F)(F)F)cc1